Electron affinities of radicals (computed, gas phase, 298.15 K, ±0.02 eV)

| radical | anion | electron affinity (eV) |
| --- | --- | --- |
| [NH]C(N)C(=O)NCBr | [NH-]C(N)C(=O)NCBr | 1.894 |
| [C]#CCC(C)COC | [C-]#CCC(C)COC | 2.973 |
| NC(O)([S])CC1CO1 | NC(O)([S-])CC1CO1 | 2.723 |
| [NH]CCC=C=CCF | [NH-]CCC=C=CCF | 1.155 |
| NCCC([O])F | NCCC([O-])F | 2.820 |
| [CH2]C(=O)Nc1ccno1 | [CH2-]C(=O)Nc1ccno1 | 2.275 |
| CC(=O)[N]c1ccno1 | CC(=O)[N-]c1ccno1 | 3.094 |
| [CH2]C(=O)OC[N+](=O)[O-] | [CH2-]C(=O)OC[N+](=O)[O-] | 2.443 |